Computed dissociation curves (isolated molecules, molecules kept rigid in the shapes that they have in contact, zero with the same shapes far apart, ±0.4 kJ/mol)

ethane, CC and OC=O, C···H:

distance (Å),energy (kJ/mol)
2.04,-2.1
2.24,-7.7
2.44,-8.9
2.64,-8.3
2.84,-7.0
3.14,-5.0
3.44,-3.5
3.94,-1.9
4.44,-1.0
5.44,-0.4
6.44,-0.2
8.44,0.0

C=CC(=S)CBr and dimethylamine, CNC, Br···C:

distance (Å),energy (kJ/mol)
3.50,-9.5
3.70,-14.5
3.90,-15.7
4.10,-14.9
4.30,-13.3
4.60,-10.5
4.90,-8.0
5.40,-5.0
5.90,-3.1
6.90,-1.4
7.90,-0.7
9.90,-0.3

benzonitrile, N#Cc1ccccc1 and 2-pyridone, O=c1cccc[nH]1, C···C:

distance (Å),energy (kJ/mol)
2.78,-13.1
2.98,-25.0
3.18,-27.6
3.38,-26.0
3.58,-22.9
3.88,-17.8
4.18,-13.5
4.68,-8.4
5.18,-5.3
6.18,-2.7
7.18,-1.5
9.18,-0.7

SC[C@@H]1CO1 and methanethiol, CS, O···S:

distance (Å),energy (kJ/mol)
3.08,-8.3
3.28,-14.8
3.48,-16.3
3.68,-15.3
3.88,-13.5
4.18,-10.4
4.48,-7.7
4.98,-4.6
5.48,-2.8
6.48,-1.1
7.48,-0.5
9.48,-0.1

C#CCSC and N-methylacetamide, CNC(C)=O, S···H:

distance (Å),energy (kJ/mol)
2.26,-17.1
2.46,-26.6
2.66,-28.8
2.86,-27.5
3.06,-24.7
3.36,-19.9
3.66,-15.6
4.16,-10.2
4.66,-6.8
5.66,-3.2
6.66,-1.7
8.66,-0.6

CC(=O)SC[SiH3] and acetic acid, CC(=O)O, O···H:

distance (Å),energy (kJ/mol)
1.39,-10.8
1.59,-35.5
1.79,-40.7
1.99,-38.0
2.19,-32.7
2.49,-24.5
2.79,-17.9
3.29,-10.7
3.79,-6.6
4.79,-2.9
5.79,-1.4
7.79,-0.5